Calculated positions (Å), relaxed molecules. Atoms in the order of the SMILES, hydrogens last

atom x y z
O1 -3.176 0.742 -2.104
C2 -2.912 0.022 -1.171
C3 -1.564 -0.030 -0.584
C4 -0.407 0.616 -0.873
C5 0.478 0.080 0.090
O6 1.779 0.455 0.171
C7 2.573 -0.104 1.136
F8 2.678 -1.413 0.992
F9 3.764 0.439 0.988
F10 2.130 0.155 2.353
N11 -0.080 -0.798 0.883
O12 -1.392 -0.873 0.453
H13 -3.655 -0.637 -0.701
H14 -0.218 1.346 -1.636

SMILES: O=Cc1cc(OC(F)(F)F)no1

---

atom x y z
C1 -1.253 -3.238 3.353
C2 -1.585 -2.055 2.482
O3 -2.701 -1.828 2.064
N4 -0.522 -1.225 2.218
C5 -0.654 -0.062 1.467
C6 0.349 0.778 1.203
C7 0.175 2.024 0.383
C8 0.384 3.219 1.290
O9 1.265 4.032 1.159
C10 1.102 2.073 -0.834
C11 0.807 0.964 -1.806
C12 1.611 -0.171 -1.867
C13 1.312 -1.212 -2.741
C14 0.199 -1.128 -3.568
C15 -0.610 0.003 -3.518
C16 -0.306 1.038 -2.643
H17 -0.272 -3.651 3.125
H18 -2.014 -3.999 3.214
H19 -1.259 -2.926 4.397
H20 0.379 -1.460 2.594
H21 -1.659 0.093 1.101
H22 1.347 0.575 1.578
H23 -0.871 2.064 0.056
H24 -0.333 3.291 2.128
H25 2.136 2.014 -0.493
H26 0.990 3.045 -1.317
H27 2.483 -0.239 -1.228
H28 1.950 -2.084 -2.777
H29 -0.035 -1.934 -4.249
H30 -1.475 0.078 -4.162
H31 -0.937 1.919 -2.614

SMILES: CC(=O)N/C=C/[C@@H](C=O)Cc1ccccc1